## Enthalpies of isomers of C9H10N6O4, computed (isolated molecules, 298.15 K, ±0.3 kcal/mol)

isomer: enthalpy above the lowest of these (kcal/mol)
NC(=O)[C@@H]1COC[C@H]1/N=C/c1cc([N+](=O)[O-])nnn1: 0.0
NC(=O)[C@@H]1COC[C@@H]1/N=C/c1cc([N+](=O)[O-])nnn1: 0.5
NC(=O)[C@@H]1COC[C@@H]1/N=C\c1cc([N+](=O)[O-])nnn1: 4.5
NC(=O)[C@@H]1COC[C@H]1/N=C\c1cc([N+](=O)[O-])nnn1: 5.2